# Bond lengths and angles of CC(=O)CCSCc1cccs1, calculated (gas phase, atoms numbered as in the SMILES, hydrogens last)

bond,length (Å)
C1-C2,1.503
C2=O3,1.213
C2-C4,1.517
C4-C5,1.520
C5-S6,1.809
S6-C7,1.809
C7-C8,1.499
C8:C9,1.368
C9:C10,1.422
C10:C11,1.366
C11:S12,1.714
S12:C8,1.722
C1-H13,1.090
C1-H14,1.092
C1-H15,1.086
C4-H16,1.091
C4-H17,1.096
C5-H18,1.089
C5-H19,1.089
C7-H20,1.091
C7-H21,1.089
C9-H22,1.080
C10-H23,1.079
C11-H24,1.077

angle,value (degrees)
C1-C2-O3,122.5
C1-C2-C4,115.7
O3-C2-C4,121.8
C2-C4-C5,114.0
C4-C5-S6,115.9
C5-S6-C7,102.9
S6-C7-C8,115.9
C7-C8-C9,127.0
C7-C8-S12,122.0
C9-C8-S12,110.9
C8-C9-C10,113.1
C9-C10-C11,112.2
C10-C11-S12,111.8
C11-S12-C8,92.1